# Reaction thermochemistry (calculated, isolated molecules, 298.15 K, from a machine-learned potential, ±3 kJ/mol)

reaction	type	reaction enthalpy (kJ/mol)	Gibbs energy of reaction (kJ/mol)
COc1cscc1C(C)(C)CCl + hydrogen chloride, Cl = COc1cscc1C(C)(C)C + chlorine, ClCl	reverse of the chlorination of a saturated carbon	121.8	119.0